Computed reaction energies (isolated molecules, 298.15 K, machine-learned potential, ±0.8 kcal/mol)

reaction	type	ΔH (kcal/mol)	ΔG (kcal/mol)	log10 K
COC(=CC#N)C1CC1 + methane (C) = C=C(OC)C1CC1 + acetonitrile (CC#N)	exchange of groups with methane	5.2	4.1	-3.0
COOC(=O)Cc1ccc(C)cc1 + nitric acid (O[N+](=O)[O-]) = COOC(=O)Cc1ccc(C)cc1[N+](=O)[O-] + water (O)	nitration of the aromatic ring with nitric acid	-29.7	-27.5	20.2
NCC=Cc1cccc(N)c1 + hydrogen chloride (Cl) = NCCC(Cl)c1cccc(N)c1	addition of hydrogen chloride to the C=C bond	-13.0	-1.8	1.4
C#Cc1cc(C(C)C)nc(Cc2ccccc2)n1 + methane (C) = acetylene (C#C) + Cc1cc(C(C)C)nc(Cc2ccccc2)n1	exchange of groups with methane	3.7	3.0	-2.2
C=NC(=O)CCF + chlorine (ClCl) = C=NC(=O)CC(F)Cl + hydrogen chloride (Cl)	chlorination of a saturated carbon	-30.5	-29.9	21.9
CC(=O)NC1CCC(S(C)(=O)=O)C(C(C)=O)C1 + methane (C) = ethane (CC) + CC(=O)C1CC(NC=O)CCC1S(C)(=O)=O	exchange of groups with methane	9.0	8.8	-6.4